Proton affinities (calculated, isolated molecules, 298.15 K, from a machine-learned potential, ±2 kJ/mol)

COC(=O)C(N)C(=O)NCC(=O)O

ion formed: atom; proton affinity (kJ/mol)
COC(=O)C([NH3+])C(=O)NCC(=O)O: N; 941
COC(=O)C(N)C(=[OH+])NCC(=O)O: O; 922

COC(=O)C(N)C(=O)NCC(C)(C)C

COC(=O)C([NH3+])C(=O)NCC(C)(C)C: N; 946
COC(=O)C(N)C(=[OH+])NCC(C)(C)C: O; 943

COC(=O)C(N)C(=O)NCC(C)C

COC(=O)C([NH3+])C(=O)NCC(C)C: N; 947
COC(=O)C(N)C(=[OH+])NCC(C)C: O; 942

COC(=O)C(N)C(=O)NCC(N)=O

COC(=O)C([NH3+])C(=O)NCC(N)=O: N; 949
COC(=O)C(N)C(=[OH+])NCC(N)=O: O; 931
COC(=O)C(N)C(=O)NCC(N)=[OH+]: O; 926

COC(=O)C(N)C(=O)NCC1CC1

COC(=O)C([NH3+])C(=O)NCC1CC1: N; 948
COC(=O)C(N)C(=[OH+])NCC1CC1: O; 942

COC(=O)C(N)C(=O)NCC=O

COC(=O)C([NH3+])C(=O)NCC=O: N; 940
COC(=O)C(N)C(=[OH+])NCC=O: O; 922
COC(=[OH+])C(N)C(=O)NCC=O: O; 874